A distorted molecule, calculated positions (Å), displacements from the relaxed shape (Å), forces (eV/Å, ±0.009) and work on the way back, half of force times distance (eV). Atoms in the order of the SMILES, hydrogens last

C[Si](C)(C)CC(=O)NCc1ccccc1

atom x y z dx dy dz Fx Fy Fz work
C1 -2.093 1.678 0.690 0.000 0.000 0.000 0.131 0.076 0.020 0.000
Si2 -1.284 0.394 1.767 0.000 0.000 0.000 -1.110 -0.618 -0.170 0.000
C3 0.512 0.363 1.594 -0.063 -0.192 -0.080 1.244 5.260 2.277 0.635
C4 -1.851 0.556 3.539 0.000 0.000 0.000 0.171 0.035 0.006 0.000
C5 -1.789 -1.330 1.162 0.000 0.000 0.000 -0.430 -0.040 0.002 0.000
C6 -1.395 -1.535 -0.269 0.000 0.000 0.000 0.003 0.002 0.134 0.000
O7 -2.075 -1.142 -1.203 0.000 0.000 0.000 -0.026 0.026 -0.082 0.000
N8 -0.193 -2.160 -0.462 0.000 0.000 0.000 -0.003 -0.012 0.000 0.000
C9 0.468 -2.098 -1.756 0.000 0.000 0.000 0.014 -0.022 0.002 0.000
C10 1.235 -0.812 -1.933 0.000 0.000 0.000 0.022 0.001 -0.002 0.000
C11 0.574 0.353 -2.328 0.000 0.000 0.000 0.010 0.007 0.013 0.000
C12 1.261 1.559 -2.402 0.000 0.000 0.000 0.009 0.016 0.011 0.000
C13 2.616 1.615 -2.086 0.000 0.000 0.000 -0.028 -0.018 -0.007 0.000
C14 3.283 0.456 -1.705 0.000 0.000 0.000 0.031 0.019 0.010 0.000
C15 2.593 -0.749 -1.629 0.000 0.000 0.000 -0.018 -0.036 -0.003 0.000
H16 -3.180 1.593 0.723 0.000 0.000 0.000 0.027 -0.032 0.029 0.000
H17 -1.821 2.685 1.012 0.000 0.000 0.000 -0.007 0.001 -0.014 0.000
H18 -1.785 1.553 -0.348 0.000 0.000 0.000 -0.005 -0.003 -0.011 0.000
H19 0.893 1.519 2.077 0.000 0.000 0.000 -1.196 -2.792 -1.148 0.000
H20 1.077 -0.221 2.257 0.000 0.000 0.000 0.683 -1.383 0.579 0.000
H21 0.934 0.494 0.645 0.000 0.000 0.000 0.519 -0.455 -1.541 0.000
H22 -2.932 0.435 3.619 0.000 0.000 0.000 0.013 0.000 -0.048 0.000
H23 -1.382 -0.195 4.176 0.000 0.000 0.000 -0.011 0.008 -0.005 0.000
H24 -1.595 1.538 3.938 0.000 0.000 0.000 -0.007 0.003 0.021 0.000
H25 -2.875 -1.409 1.230 0.000 0.000 0.000 -0.009 -0.107 -0.047 0.000
H26 -1.345 -2.085 1.815 0.000 0.000 0.000 0.018 0.027 0.018 0.000
H27 0.396 -2.263 0.347 0.000 0.000 0.000 -0.007 0.007 -0.004 0.000
H28 1.138 -2.953 -1.838 0.000 0.000 0.000 -0.007 0.009 -0.006 0.000
H29 -0.307 -2.191 -2.512 0.000 0.000 0.000 -0.011 0.002 -0.010 0.000
H30 -0.482 0.306 -2.557 0.000 0.000 0.000 -0.023 -0.006 -0.011 0.000
H31 0.740 2.457 -2.704 0.000 0.000 0.000 0.005 -0.008 -0.004 0.000
H32 3.149 2.553 -2.142 0.000 0.000 0.000 0.013 0.020 -0.004 0.000
H33 4.337 0.491 -1.467 0.000 0.000 0.000 -0.008 -0.002 0.000 0.000
H34 3.116 -1.651 -1.331 0.000 0.000 0.000 -0.008 0.013 -0.005 0.000

Sum of the work: 0.635 eV. Energy above the relaxed shape: 0.781 eV